Geometry and vibrations (calculated, gas phase, Å, at the energy minimum):

**CC(=O)C/C=C/c1cccc([SiH3])c1, C11H14OSi**

Vibrational wavenumbers, cm⁻¹: 21, 24, 38, 50, 79, 117, 124, 151, 175, 235, 272, 288, 376, 393, 418, 452, 472, 512, 607, 630, 666, 672, 711, 720, 774, 815, 840, 868, 911, 921, 938, 946, 957, 966, 973, 989, 1002, 1014, 1043, 1107, 1121, 1150, 1184, 1197, 1215, 1244, 1296, 1310, 1335, 1353, 1372, 1399, 1435, 1454, 1474, 1487, 1518, 1618, 1636, 1711, 1778, 2244, 2250, 2255, 3004, 3043, 3072, 3113, 3135, 3150, 3164, 3168, 3180, 3187, 3200
Zero-point energy: 134.0 kcal/mol
Entropy at 298.15 K (vibrations below 60 cm^-1 counted as 60): 509.0 J/(mol K)
Rotational constants (GHz): 2.088, 0.230, 0.211

27
C11H14OSi
C 0.2090 0.5546 -0.1634
C -1.5190 -2.4198 2.3631
H 1.1738 2.4039 -1.7701
H 2.1524 1.9855 -5.3570
H -1.9610 -3.1774 2.9979
C -0.3851 -0.4898 0.6803
H -1.0110 0.9212 2.1572
C -0.9879 -0.1291 1.8875
H -1.2909 -0.5913 5.4558
H -2.8023 0.8278 4.2586
Si -2.2958 -0.5543 4.3737
C 1.9529 2.3334 -4.3485
C 1.1137 0.3567 -1.1267
H 2.7912 2.9219 -3.9765
C -0.3773 -1.8414 0.3198
C 1.6873 1.4578 -1.9532
C 1.6783 1.1614 -3.4429
H 0.0466 -2.1421 -0.6284
H 1.4706 -0.6406 -1.3493
H -3.3997 -1.4651 4.7353
H -0.1135 1.5694 0.0500
H 1.0782 2.9853 -4.3583
C -0.9380 -2.7959 1.1554
H 2.7388 1.6304 -1.6931
O 1.4756 0.0493 -3.8742
H -0.9344 -3.8357 0.8594
C -1.5526 -1.0760 2.7478

**CC(=O)C/C=C\c1cccc([SiH3])c1, C11H14OSi**

Vibrational wavenumbers, cm⁻¹: 29, 41, 48, 61, 100, 121, 123, 160, 199, 226, 301, 383, 387, 414, 440, 469, 514, 528, 599, 652, 663, 684, 695, 726, 748, 816, 830, 882, 890, 938, 945, 957, 964, 970, 981, 996, 1001, 1013, 1052, 1074, 1107, 1147, 1180, 1196, 1224, 1256, 1271, 1303, 1308, 1364, 1396, 1435, 1440, 1471, 1483, 1490, 1515, 1613, 1639, 1689, 1772, 2247, 2249, 2258, 3041, 3044, 3114, 3128, 3144, 3165, 3166, 3168, 3174, 3178, 3197
Zero-point energy: 134.7 kcal/mol
Entropy at 298.15 K (vibrations below 60 cm^-1 counted as 60): 499.8 J/(mol K)
Rotational constants (GHz): 0.997, 0.453, 0.322

27
C11H14OSi
C 1.0456 1.2389 1.5625
C -0.0548 -0.3977 4.0914
C -0.1547 -0.1044 -3.3424
H -1.0170 0.9196 1.0407
H -0.2322 -0.8830 -0.0469
H -0.7367 0.2087 4.6893
H 0.9372 0.0440 4.1846
H -0.7411 1.7464 2.5873
C -0.5444 -0.7565 -2.1694
H 2.1082 2.0722 -2.0716
H -0.5856 -0.3964 -4.2915
H 1.1021 1.4007 -4.2212
C 0.0372 -0.3626 -0.9575
C -0.3850 0.9542 1.9245
Si -1.8218 -2.1154 -2.2040
C 1.3641 1.2863 -2.0984
H -0.0492 -1.4163 4.4655
H -1.3322 -3.3099 -1.4901
H 2.6389 1.4346 0.2568
H 1.6768 1.6044 2.3638
H -2.0997 -2.4591 -3.6135
O -0.9514 -1.3591 2.1073
C 1.6059 1.1179 0.3505
C 0.7987 0.9094 -3.3071
C -0.5103 -0.3741 2.6567
C 0.9782 0.6690 -0.9022
H -3.0768 -1.6718 -1.5651

**O=[N+]([O-])[C@@](O)([C@@H]1CCCCS1)[C@H]1C[C@H]2CSCO[C@H]2O1, C12H19NO5S2**

Vibrational wavenumbers, cm⁻¹: 30, 44, 60, 65, 83, 92, 131, 150, 161, 204, 218, 229, 250, 265, 268, 284, 327, 339, 372, 376, 399, 410, 428, 468, 483, 497, 530, 557, 618, 630, 683, 689, 707, 726, 742, 765, 795, 832, 844, 856, 859, 890, 901, 924, 941, 958, 981, 993, 999, 1036, 1046, 1058, 1072, 1086, 1097, 1106, 1112, 1128, 1160, 1180, 1191, 1201, 1228, 1245, 1256, 1261, 1278, 1288, 1300, 1305, 1327, 1330, 1346, 1348, 1351, 1360, 1379, 1381, 1385, 1395, 1399, 1414, 1429, 1437, 1469, 1481, 1483, 1488, 1500, 1505, 1521, 1613, 3021, 3022, 3033, 3037, 3038, 3042, 3064, 3068, 3080, 3082, 3086, 3088, 3096, 3104, 3108, 3116, 3140, 3155, 3777
Zero-point energy: 200.4 kcal/mol
Entropy at 298.15 K (vibrations below 60 cm^-1 counted as 60): 583.4 J/(mol K)
Rotational constants (GHz): 0.580, 0.182, 0.171

39
C12H19NO5S2
H -1.8566 3.0555 -3.4274
H 2.6144 -2.3474 3.1219
C 1.0631 -3.8498 0.3958
H -0.6382 0.9906 1.6053
C 2.1582 -2.3811 2.1337
S 0.7748 -1.2185 2.2117
H -2.8314 -0.4103 0.6964
H -0.5748 -3.0539 -0.7402
H 2.5755 -4.4525 1.8024
C -0.9894 -0.5560 0.2374
N -1.3219 -0.6716 -1.2787
O -1.8332 1.6584 0.0582
H -1.2316 1.7380 -2.4181
C -0.1603 -2.9477 0.2656
C 0.1895 -1.4828 0.5086
C 0.7044 3.9948 -1.0686
O -0.3871 -0.6018 -2.0649
H 0.9933 -1.1798 -0.1644
S 0.4022 3.4935 -2.7851
H 0.7738 -4.8771 0.1734
H 0.3176 5.0019 -0.9213
O -1.9374 3.4153 -1.4475
C -1.2819 2.8183 -2.5386
C -1.4600 3.0055 -0.2015
H 0.2892 3.4452 0.9465
H -1.9714 3.6569 0.5046
H 1.0028 -4.1386 2.5308
C 0.0748 3.0569 -0.0520
C -0.7007 0.9206 0.5142
H -0.9334 -3.2451 0.9736
C 0.5062 1.5926 -0.1142
H 2.8901 -2.0118 1.4123
O -2.4908 -0.7836 -1.5855
H 0.6523 1.2737 -1.1446
C 1.7087 -3.7884 1.7753
H 1.7859 4.0247 -0.9478
O -2.0915 -0.9798 0.9392
H 1.8011 -3.5616 -0.3592
H 1.4139 1.3966 0.4527